## Vibrations of C=Cc1cc(/C=N/OC(=O)OC)c([C@H](COCC)C(N)=O)nn1, C14H18N4O5, calculated (isolated molecules, harmonic)

Harmonic vibrations (cm^-1): 11, 24, 33, 36, 41, 49, 56, 65, 85, 94, 106, 137, 148, 156, 168, 180, 183, 186, 240, 248, 255, 281, 291, 322, 339, 366, 383, 390, 441, 455, 473, 483, 510, 546, 558, 600, 615, 658, 686, 720, 733, 735, 786, 792, 801, 809, 838, 869, 920, 934, 945, 963, 966, 977, 1009, 1018, 1026, 1056, 1062, 1097, 1113, 1122, 1145, 1149, 1158, 1171, 1191, 1197, 1219, 1230, 1249, 1260, 1288, 1295, 1314, 1323, 1340, 1368, 1384, 1400, 1423, 1425, 1432, 1443, 1474, 1483, 1498, 1499, 1503, 1510, 1514, 1523, 1568, 1617, 1636, 1668, 1684, 1748, 1852, 3010, 3029, 3039, 3049, 3070, 3096, 3099, 3126, 3138, 3154, 3158, 3183, 3187, 3188, 3213, 3249, 3546, 3711
Zero-point energy: 847.0 kJ/mol
Entropy at 298.15 K (vibrations below 60 cm^-1 counted as 60): 698.1 J/(mol K)
Rotational constants (GHz): 0.285, 0.136, 0.102